Relaxed molecules: calculated positions (Å); atoms in the order of the SMILES, hydrogens last

C1: at (-3.462, 1.163, -2.872)
C2: at (-2.402, 1.199, -2.068)
C3: at (-1.930, -0.013, -1.331)
C4: at (-2.056, 0.065, 0.186)
C5: at (-1.177, 1.106, 0.860)
C6: at (-0.805, 0.807, 2.287)
O7: at (-0.798, 2.107, 0.293)
O8: at (-0.531, -0.196, -1.661)
C9: at (-0.035, -1.423, -1.445)
O10: at (-0.694, -2.384, -1.138)
C11: at (1.472, -1.407, -1.547)
C12: at (2.020, -0.866, -0.248)
C13: at (2.329, -1.731, 0.801)
C14: at (2.773, -1.239, 2.023)
C15: at (2.904, 0.132, 2.192)
Cl16: at (3.440, 0.754, 3.716)
C17: at (2.599, 1.013, 1.162)
C18: at (2.156, 0.507, -0.053)
H19: at (-3.812, 2.051, -3.378)
H20: at (-4.010, 0.244, -3.041)
H21: at (-1.853, 2.114, -1.894)
H22: at (-2.477, -0.890, -1.676)
H23: at (-3.093, 0.295, 0.449)
H24: at (-1.838, -0.914, 0.612)
H25: at (-0.086, -0.016, 2.293)
H26: at (-0.354, 1.679, 2.749)
H27: at (-1.678, 0.481, 2.853)
H28: at (1.774, -0.774, -2.379)
H29: at (1.809, -2.426, -1.716)
H30: at (2.217, -2.799, 0.665)
H31: at (3.016, -1.908, 2.836)
H32: at (2.694, 2.078, 1.316)
H33: at (1.889, 1.191, -0.847)

SMILES: C=C[C@H](CC(C)=O)OC(=O)Cc1ccc(Cl)cc1

C1: at (-0.185, 2.450, 2.274)
C2: at (-0.619, 1.641, 1.137)
C3: at (-0.999, 0.980, 0.202)
N4: at (-1.377, 0.216, -0.840)
C5: at (-0.670, -0.885, -1.326)
O6: at (-1.100, -1.530, -2.261)
N7: at (0.480, -1.153, -0.667)
C8: at (1.360, -2.195, -1.147)
H9: at (-0.806, 2.267, 3.148)
H10: at (-0.229, 3.511, 2.034)
H11: at (0.844, 2.211, 2.535)
H12: at (-2.246, 0.393, -1.312)
H13: at (0.803, -0.495, 0.019)
H14: at (1.914, -1.886, -2.034)
H15: at (2.060, -2.455, -0.358)
H16: at (0.770, -3.071, -1.403)

SMILES: CC#CNC(=O)NC